## Conformers (computed, isolated molecules, atoms numbered as in the SMILES, hydrogens last, machine-learned potential, ±0.004 eV)

### O=C(O)[C@@H]1C[C@H]1B(O)O

conformer,shape,energy above the lowest (eV)
1,O1-C2-O3-H10 0°; O1-C2-C4-C5 35°; C5-C6-B7-O8 -143°; C6-B7-O8-H15 0°; C6-B7-O9-H16 -179°,0.000
2,O1-C2-O3-H10 0°; O1-C2-C4-C5 -148°; C5-C6-B7-O8 32°; C6-B7-O8-H15 -180°; C6-B7-O9-H16 0°,0.050
3,O1-C2-O3-H10 0°; O1-C2-C4-C5 -148°; C5-C6-B7-O8 -148°; C6-B7-O8-H15 180°; C6-B7-O9-H16 179°,0.162
4,O1-C2-O3-H10 -1°; O1-C2-C4-C5 -62°; C5-C6-B7-O8 31°; C6-B7-O8-H15 179°; C6-B7-O9-H16 -1°,0.255
5,O1-C2-O3-H10 177°; O1-C2-C4-C5 -152°; C5-C6-B7-O8 -154°; C6-B7-O8-H15 -1°; C6-B7-O9-H16 178°,0.332

### C(=C/[C@@]12CCCN[C@@]13CC[C@@H]3CCC2)/c1ccccc1

conformer,shape,energy above the lowest (eV)
1,C1-C2-C3-C4 93°; C2-C1-C15-C16 110°; C2 on C3 equatorial; C14 on C3 axial; C9 on C8 axial; C11 on C8 equatorial; C2 on C3 axial; C4 on C3 equatorial; N7 on C8 axial; C9 on C8 equatorial; C10 on C11 equatorial,0.000
2,C1-C2-C3-C4 95°; C2-C1-C15-C16 113°; C2 on C3 equatorial; C14 on C3 axial; C9 on C8 axial; C11 on C8 equatorial; C2 on C3 axial; C4 on C3 equatorial; N7 on C8 axial; C9 on C8 equatorial; C10 on C11 equatorial,0.000
3,C1-C2-C3-C4 -25°; C2-C1-C15-C16 -77°; C2 on C3 equatorial; C14 on C3 axial; C9 on C8 axial; C11 on C8 equatorial; C2 on C3 axial; C4 on C3 equatorial; N7 on C8 axial; C9 on C8 equatorial; C10 on C11 equatorial,0.059
4,C1-C2-C3-C4 -27°; C2-C1-C15-C16 105°,0.233

### C(=C/[C@@]12CCCN[C@]13CC[C@@H]3CCC2)/c1ccccc1

conformer,shape,energy above the lowest (eV)
1,C1-C2-C3-C4 80°; C2-C1-C15-C16 110°,0.000
2,C1-C2-C3-C4 73°; C2-C1-C15-C16 -78°,0.004
3,C1-C2-C3-C4 68°; C2-C1-C15-C16 -79°,0.005
4,C1-C2-C3-C4 54°; C2-C1-C15-C16 -96°; C2 on C3 axial; C14 on C3 equatorial; C9 on C8 axial; C11 on C8 equatorial; C2 on C3 axial; C4 on C3 equatorial; N7 on C8 equatorial; C9 on C8 axial; C10 on C11 axial,0.020

### COc1nccc(/C=C/c2nnccc2C)n1

conformer,shape,energy above the lowest (eV)
1,C1-O2-C3-N4 0°; C6-C7-C8-C9 180°; C8-C9-C10-N11 0°,0.000
2,C1-O2-C3-N4 -180°; C6-C7-C8-C9 -180°; C8-C9-C10-N11 1°,0.013
3,C1-O2-C3-N4 -179°; C6-C7-C8-C9 9°; C8-C9-C10-N11 1°,0.105
4,C1-O2-C3-N4 0°; C6-C7-C8-C9 15°; C8-C9-C10-N11 12°,0.118

### COc1nccc(/C=C\c2nnccc2C)n1

conformer,shape,energy above the lowest (eV)
1,C1-O2-C3-N4 179°; C6-C7-C8-C9 179°; C8-C9-C10-N11 112°,0.000
2,C1-O2-C3-N4 0°; C6-C7-C8-C9 -38°; C8-C9-C10-N11 120°,0.019
3,C1-O2-C3-N4 -179°; C6-C7-C8-C9 -38°; C8-C9-C10-N11 121°,0.023
4,C1-O2-C3-N4 1°; C6-C7-C8-C9 -163°; C8-C9-C10-N11 101°,0.030

### NC(=O)CC(=O)C[C@@H](O)[C@@H]1CO1

conformer,shape,energy above the lowest (eV)
1,H13-N1-C2-O3 -166°; N1-C2-C4-C5 -41°; C2-C4-C5-O6 37°; C4-C5-C7-C8 -172°; C5-C7-C8-O9 169°; hydrogen bond N1-H···O6 2.02 Å; hydrogen bond O9-H···O12 2.17 Å,0.000
2,H13-N1-C2-O3 -13°; N1-C2-C4-C5 -61°; C2-C4-C5-O6 78°; C4-C5-C7-C8 57°; C5-C7-C8-O9 55°,0.016
3,H13-N1-C2-O3 165°; N1-C2-C4-C5 35°; C2-C4-C5-O6 -26°; C4-C5-C7-C8 49°; C5-C7-C8-O9 53°; hydrogen bond N1-H···O6 1.98 Å; hydrogen bond O9-H···O12 2.22 Å,0.022
4,H13-N1-C2-O3 175°; N1-C2-C4-C5 123°; C2-C4-C5-O6 -113°; C4-C5-C7-C8 40°; C5-C7-C8-O9 54°; hydrogen bond O9-H···O12 2.21 Å,0.038